Acidities, computed (isolated molecules, 298.15 K, ±0.019 eV)

CC(=O)OC1COC(O)C1

ion formed: atom | deprotonation enthalpy (eV)
- CC(=O)OC1COC([O-])C1: O | 15.663
- [CH2-]C(=O)OC1COC(O)C1: C | 15.687

NCC=O

- N[CH-]C=O: C | 15.771
- [NH-]CC=O: N | 16.631